Computed geometry and vibrations of CO[C@@H]1CCOCN1, C5H11NO2 (isolated molecules, Å, at the energy minimum)

19
CO[C@@H]1CCOCN1
H 0.8706 2.3061 0.3469
O 2.1668 0.7127 0.5074
C 0.3785 0.8133 -1.1328
H 2.0892 2.1333 -0.9248
O -1.3026 -0.8472 -0.9815
H 0.8648 -1.5321 0.0809
H -2.9605 -0.7427 0.2552
H 1.9890 -0.6765 1.9522
H 0.8952 0.1604 -1.8379
H 0.7786 0.6298 2.0246
H -0.2536 1.5004 -1.6964
N 0.3706 -0.8648 0.6646
C -2.3108 -1.4852 -0.2163
H -1.8798 -2.1213 0.5557
H -2.8947 -2.0859 -0.9066
C -0.4631 -0.0427 -0.2083
C 1.3287 -0.0484 1.3623
C 1.3915 1.5851 -0.2973
H -1.0584 0.6056 0.4521

Vibrational wavenumbers, cm⁻¹: 103, 134, 182, 255, 278, 372, 396, 496, 507, 530, 647, 834, 858, 910, 942, 982, 1019, 1065, 1104, 1131, 1158, 1175, 1191, 1213, 1222, 1252, 1286, 1328, 1346, 1376, 1395, 1413, 1421, 1473, 1478, 1493, 1498, 1505, 1516, 1524, 2960, 2980, 3007, 3015, 3052, 3095, 3107, 3119, 3139, 3151, 3496
Zero-point energy: 106.0 kcal/mol
Entropy at 298.15 K (vibrations below 60 cm^-1 counted as 60): 359.7 J/(mol K)
Rotational constants (GHz): 4.424, 1.441, 1.170